# Deprotonation enthalpies, calculated (gas phase, 298.15 K, from a machine-learned potential, ±3 kJ/mol)

## C#Cc1c(Cl)cccc1-c1ccccc1

ion formed: atom | deprotonation enthalpy (kJ/mol)
[C-]#Cc1c(Cl)cccc1-c1ccccc1: C | 1529.2

## O=C(NCO)c1cccc(C(F)(F)F)c1

O=C([N-]CO)c1cccc(C(F)(F)F)c1: N | 1422.2
O=C(NC[O-])c1cccc(C(F)(F)F)c1: O | 1479.5

## COCOC(=O)NCCc1ccccc1

COCOC(=O)[N-]CCc1ccccc1: N | 1475.9

## N#CC(N)Cc1ccncc1

N#C[C-](N)Cc1ccncc1: C | 1533.9
N#CC([NH-])Cc1ccncc1: N | 1547.1